Calculated heats of reaction (isolated molecules, 298.15 K, from a machine-learned potential, ±3 kJ/mol):

reaction: type, reaction enthalpy (kJ/mol), ΔG (kJ/mol)
- C=CC(=O)OCP(C)C + hydrogen chloride (Cl) ⇌ CC(Cl)C(=O)OCP(C)C: addition of hydrogen chloride to the C=C bond, -53.0, -9.0
- C=CC(=O)OCP(C)C + 1,3-butadiene (C=CC=C) ⇌ CP(C)COC(=O)C1CC=CCC1: Diels-Alder reaction with 1,3-butadiene, -162.1, -101.2
- C=CC(=O)OCP(C)C + water (O) ⇌ acrylic acid (C=CC(=O)O) + CP(C)CO: hydrolysis of the C(=O)-O bond, 21.7, 14.6
- C=CC(=O)OCP(C)C + water (O) ⇌ CP(C)COC(=O)CCO: addition of water to the C=C bond, -42.3, 4.5
- C=CC(=O)OCP(C)C + water (O) ⇌ CC(O)C(=O)OCP(C)C: addition of water to the C=C bond, -50.6, -3.1
- C=CC(=O)OCP(C)C + methane (C) ⇌ ethylene (C=C) + CC(=O)OCP(C)C: exchange of groups with methane, 20.6, 13.8
- C=CC(=O)OCP(C)C + chlorine (ClCl) ⇌ C=CC(=O)OCP(C)CCl + hydrogen chloride (Cl): chlorination of a saturated carbon, -108.1, -104.9
- C=CC(=O)OCP(C)C + chlorine (ClCl) ⇌ C=CC(=O)OC(Cl)P(C)C + hydrogen chloride (Cl): chlorination of a saturated carbon, -120.0, -118.2
- NC(C=O)C(=O)OCCO ⇌ C=COC(=O)C(N)C=O + water (O): loss of water, 45.0, -6.1
- NC(C=O)C(=O)OCCO + chlorine (ClCl) ⇌ NC(C=O)C(=O)OC(Cl)CO + hydrogen chloride (Cl): chlorination of a saturated carbon, -114.8, -110.9
- NC(C=O)C(=O)OCCO + methylamine (CN) ⇌ CN=CC(N)C(=O)OCCO + water (O): imine formation with methylamine, -14.2, -11.9
- NC(C=O)C(=O)OCCO + hydrogen ([H][H]) ⇌ NC(CO)C(=O)OCCO: hydrogenation of the C=O bond, -78.3, -40.7
- NC(C=O)C(=O)OCCO + water (O) ⇌ NC(C(=O)OCCO)C(O)O: hydration of the carbonyl group, -49.7, 0.8
- NC(C=O)C(=O)OCCO + hydroxylamine (NO) ⇌ NC(C=NO)C(=O)OCCO + water (O): oxime formation, -46.7, -40.3
- NC(C=O)C(=O)OCCO + hydrogen peroxide (OO) ⇌ NC(C(=O)O)C(=O)OCCO + water (O): oxidation of the C(=O)-H group with hydrogen peroxide, -372.2, -363.6
- NC(C=O)C(=O)OCCO ⇌ NC(C=O)C(=O)OCC=O + hydrogen ([H][H]): loss of hydrogen from the alcohol, 88.1, 49.7